Distorted molecules, calculated positions (Å), relaxed positions (Å), forces (eV/Å, ±0.009) and work on the way back, half of force times distance (eV). Atoms in the order of the SMILES, hydrogens last

COP(=O)(OC)O[C@@H]1C[C@@H](Br)CO1

| atom | x (Å) | y (Å) | z (Å) | x0 (Å) | y0 (Å) | z0 (Å) | Fx (eV/Å) | Fy (eV/Å) | Fz (eV/Å) | work (eV) |
| --- | --- | --- | --- | --- | --- | --- | --- | --- | --- | --- |
| C1 | -1.87 | 1.92 | 2.28 | -1.88 | 1.97 | 2.26 | -4.03 | 4.70 | -4.00 | 0.18 |
| O2 | -0.95 | 1.39 | 1.51 | -0.84 | 1.36 | 1.48 | 5.13 | -2.96 | -3.64 | 0.38 |
| P3 | -1.13 | 0.82 | 0.02 | -1.23 | 0.77 | 0.08 | -7.45 | -0.73 | 3.87 | 0.51 |
| O4 | -2.47 | -0.11 | 0.11 | -2.41 | -0.09 | 0.04 | 5.37 | 3.10 | -1.36 | 0.24 |
| O5 | -1.33 | 2.22 | -0.75 | -1.30 | 2.06 | -0.82 | -0.53 | -3.74 | -1.31 | 0.34 |
| C6 | -1.81 | 1.74 | -2.15 | -1.72 | 1.89 | -2.18 | 20.25 | 19.92 | 5.61 | 2.32 |
| O7 | 0.22 | 0.21 | -0.34 | 0.11 | 0.08 | -0.38 | 0.88 | -2.25 | -0.78 | 0.11 |
| C8 | 0.34 | -1.38 | -0.22 | 0.28 | -1.35 | -0.25 | -2.95 | -0.58 | 0.15 | 0.08 |
| C9 | 1.24 | -1.65 | 0.90 | 1.20 | -1.62 | 0.93 | -1.46 | 0.47 | 2.51 | 0.07 |
| C10 | 2.50 | -1.31 | 0.22 | 2.54 | -1.32 | 0.29 | 2.73 | 0.89 | 3.38 | 0.17 |
| Br11 | 4.03 | -2.07 | 1.19 | 4.05 | -2.13 | 1.20 | 0.29 | -0.37 | -0.04 | 0.01 |
| C12 | 2.37 | -1.81 | -1.12 | 2.36 | -1.86 | -1.12 | -0.84 | -6.19 | 0.38 | 0.16 |
| O13 | 0.95 | -1.93 | -1.29 | 0.95 | -1.80 | -1.38 | -0.58 | 1.36 | -1.24 | 0.14 |
| H14 | -1.46 | 2.02 | 3.18 | -1.50 | 2.03 | 3.28 | 1.05 | 0.51 | 3.99 | 0.18 |
| H15 | -2.06 | 3.06 | 1.76 | -2.09 | 2.97 | 1.88 | -0.10 | -2.59 | 1.97 | 0.24 |
| H16 | -2.76 | 1.35 | 2.19 | -2.78 | 1.36 | 2.23 | -1.03 | -0.21 | 0.59 | 0.02 |
| H17 | -2.51 | 1.42 | -2.26 | -2.67 | 1.36 | -2.22 | -24.17 | -11.61 | -2.33 | 2.24 |
| H18 | -1.04 | 1.46 | -2.65 | -0.96 | 1.34 | -2.74 | 4.74 | -2.45 | -2.90 | 0.47 |
| H19 | -1.91 | 2.96 | -2.49 | -1.83 | 2.89 | -2.60 | -0.09 | -3.50 | 0.05 | 0.12 |
| H20 | -0.69 | -1.86 | -0.11 | -0.70 | -1.81 | -0.20 | 1.13 | 1.50 | -0.38 | 0.05 |
| H21 | 1.00 | -2.67 | 1.26 | 1.13 | -2.68 | 1.20 | 0.92 | -0.08 | -0.72 | 0.08 |
| H22 | 1.01 | -1.08 | 1.82 | 0.97 | -1.01 | 1.79 | 0.32 | 0.21 | -0.72 | 0.01 |
| H23 | 2.78 | -0.27 | 0.41 | 2.74 | -0.25 | 0.29 | -0.64 | -0.06 | -0.83 | 0.06 |
| H24 | 2.82 | -1.29 | -1.88 | 2.89 | -1.26 | -1.87 | 1.07 | 1.18 | -1.88 | 0.05 |
| H25 | 2.66 | -3.04 | -1.10 | 2.68 | -2.90 | -1.19 | 0.00 | 3.46 | -0.38 | 0.26 |

Sum of the work: 8.48 eV. Energy above the relaxed shape: 7.73 eV

CC(C)/C=C/C(=O)OCS(C)(=O)=O

| atom | x (Å) | y (Å) | z (Å) | x0 (Å) | y0 (Å) | z0 (Å) | Fx (eV/Å) | Fy (eV/Å) | Fz (eV/Å) | work (eV) |
| --- | --- | --- | --- | --- | --- | --- | --- | --- | --- | --- |
| C1 | 3.04 | -0.10 | 2.00 | 3.05 | -0.09 | 2.04 | 0.06 | 0.41 | 3.94 | 0.08 |
| C2 | 1.75 | 0.73 | 2.26 | 1.75 | 0.68 | 2.28 | 0.42 | -1.36 | 0.23 | 0.04 |
| C3 | 1.39 | 0.64 | 3.73 | 1.37 | 0.63 | 3.76 | -1.64 | -1.08 | 0.28 | 0.03 |
| C4 | 0.67 | 0.12 | 1.46 | 0.65 | 0.12 | 1.44 | -0.77 | 0.64 | -0.71 | 0.01 |
| C5 | -0.02 | 0.76 | 0.50 | 0.01 | 0.78 | 0.48 | 1.46 | 1.91 | 0.30 | 0.04 |
| C6 | -1.07 | 0.12 | -0.27 | -1.06 | 0.12 | -0.29 | -0.97 | -0.21 | -1.06 | 0.01 |
| O7 | -1.49 | -1.01 | -0.15 | -1.46 | -1.00 | -0.15 | 0.22 | 0.55 | 0.02 | 0.01 |
| O8 | -1.55 | 1.00 | -1.24 | -1.55 | 0.97 | -1.23 | -0.22 | -0.85 | 0.47 | 0.02 |
| C9 | -2.61 | 0.48 | -2.04 | -2.60 | 0.47 | -2.03 | 0.27 | -0.18 | 0.79 | 0.01 |
| S10 | -2.02 | -0.19 | -3.59 | -2.02 | -0.18 | -3.60 | -0.19 | -0.19 | -0.92 | 0.00 |
| C11 | -1.11 | -1.65 | -3.23 | -1.10 | -1.62 | -3.19 | -0.09 | 1.39 | 3.03 | 0.08 |
| O12 | -3.22 | -0.59 | -4.27 | -3.22 | -0.58 | -4.29 | -0.12 | 0.09 | -0.01 | 0.00 |
| O13 | -1.14 | 0.76 | -4.19 | -1.13 | 0.78 | -4.19 | -0.03 | -0.01 | 0.18 | 0.00 |
| H14 | 2.90 | -1.17 | 2.30 | 2.91 | -1.14 | 2.30 | -0.02 | 0.79 | -0.36 | 0.01 |
| H15 | 3.85 | 0.32 | 2.69 | 3.85 | 0.31 | 2.65 | -0.90 | -0.65 | -1.04 | 0.02 |
| H16 | 3.34 | -0.02 | 1.03 | 3.35 | -0.04 | 0.99 | 0.84 | 0.05 | -2.47 | 0.05 |
| H17 | 1.92 | 1.77 | 2.02 | 1.91 | 1.72 | 1.99 | -0.06 | 0.09 | -0.40 | 0.00 |
| H18 | 1.21 | -0.40 | 4.08 | 1.21 | -0.40 | 4.07 | 0.35 | 0.67 | -0.50 | 0.00 |
| H19 | 0.44 | 1.16 | 3.93 | 0.45 | 1.19 | 3.95 | 0.43 | 0.08 | -0.05 | 0.00 |
| H20 | 2.16 | 1.05 | 4.33 | 2.16 | 1.06 | 4.37 | 0.76 | 0.51 | 0.66 | 0.02 |
| H21 | 0.36 | -0.90 | 1.65 | 0.37 | -0.91 | 1.63 | 0.15 | -0.30 | 0.24 | 0.00 |
| H22 | 0.28 | 1.83 | 0.25 | 0.24 | 1.81 | 0.23 | -0.68 | -1.50 | 0.17 | 0.03 |
| H23 | -3.18 | -0.32 | -1.51 | -3.16 | -0.31 | -1.52 | 0.34 | 0.73 | -0.41 | 0.01 |
| H24 | -3.23 | 1.32 | -2.36 | -3.23 | 1.31 | -2.31 | 0.04 | -0.26 | 0.18 | 0.01 |
| H25 | -0.81 | -2.04 | -4.13 | -0.80 | -2.05 | -4.14 | 0.54 | -0.87 | -1.89 | 0.02 |
| H26 | -0.24 | -1.30 | -2.63 | -0.22 | -1.33 | -2.62 | -0.54 | -0.54 | -0.42 | 0.00 |
| H27 | -1.75 | -2.31 | -2.63 | -1.73 | -2.30 | -2.63 | 0.31 | 0.07 | -0.27 | 0.00 |

Sum of the work: 0.49 eV. Energy above the relaxed shape: 0.47 eV

CC#CCO/C=C\[C@@H]1CO1

| atom | x (Å) | y (Å) | z (Å) | x0 (Å) | y0 (Å) | z0 (Å) | Fx (eV/Å) | Fy (eV/Å) | Fz (eV/Å) | work (eV) |
| --- | --- | --- | --- | --- | --- | --- | --- | --- | --- | --- |
| C1 | 3.77 | 1.50 | -0.43 | 3.79 | 1.50 | -0.39 | 2.15 | 5.05 | 4.23 | 0.11 |
| C2 | 2.61 | 1.19 | -1.04 | 2.55 | 1.06 | -1.02 | -11.69 | -4.41 | -5.62 | 0.58 |
| C3 | 1.49 | 0.73 | -1.59 | 1.53 | 0.69 | -1.54 | 6.44 | 1.72 | 3.44 | 0.18 |
| C4 | 0.24 | 0.10 | -2.17 | 0.27 | 0.25 | -2.13 | 0.07 | 6.15 | 2.04 | 0.50 |
| O5 | -0.68 | -0.43 | -1.29 | -0.59 | -0.38 | -1.19 | -0.40 | 1.61 | 2.30 | 0.14 |
| C6 | -1.06 | 0.64 | -0.19 | -1.07 | 0.46 | -0.23 | 0.49 | -8.37 | -2.22 | 0.80 |
| C7 | -1.58 | 0.05 | 0.84 | -1.64 | 0.01 | 0.89 | -2.33 | 2.90 | 4.40 | 0.12 |
| C8 | -1.70 | -1.37 | 1.31 | -1.76 | -1.41 | 1.23 | 1.88 | 0.40 | -6.60 | 0.20 |
| C9 | -2.77 | -1.86 | 2.08 | -2.89 | -1.91 | 2.01 | -10.80 | -2.24 | -3.14 | 0.81 |
| O10 | -1.67 | -1.68 | 2.64 | -1.61 | -1.74 | 2.62 | 7.41 | 0.50 | 5.15 | 0.16 |
| H11 | 4.55 | 0.98 | -0.85 | 4.65 | 1.00 | -0.83 | 2.20 | -1.02 | -0.73 | 0.09 |
| H12 | 3.70 | 1.30 | 0.69 | 3.77 | 1.27 | 0.67 | 0.30 | 0.13 | -1.42 | 0.02 |
| H13 | 3.96 | 2.70 | -0.50 | 3.93 | 2.57 | -0.51 | -0.08 | -2.71 | 0.13 | 0.18 |
| H14 | 0.49 | -0.46 | -2.95 | 0.45 | -0.50 | -2.90 | 0.83 | -3.20 | -2.75 | -0.02 |
| H15 | -0.18 | 1.04 | -2.68 | -0.25 | 1.10 | -2.59 | -0.12 | -0.98 | 0.34 | -0.01 |
| H16 | -0.88 | 1.53 | -0.58 | -0.97 | 1.52 | -0.44 | 0.44 | 4.62 | -1.18 | -0.13 |
| H17 | -2.08 | 0.89 | 1.58 | -2.03 | 0.73 | 1.59 | 1.34 | -2.17 | -1.44 | 0.20 |
| H18 | -1.32 | -2.08 | 0.46 | -1.26 | -2.11 | 0.56 | -0.07 | 1.00 | 2.24 | 0.09 |
| H19 | -3.19 | -2.92 | 1.83 | -3.21 | -2.94 | 1.90 | 1.04 | 1.46 | 0.63 | 0.00 |
| H20 | -3.64 | -1.19 | 2.29 | -3.65 | -1.21 | 2.34 | 0.90 | -0.42 | 0.19 | 0.00 |

Sum of the work: 4.03 eV. Energy above the relaxed shape: 4.17 eV

CC#C[C@@H](c1ccccc1)C(F)(F)F

| atom | x (Å) | y (Å) | z (Å) | x0 (Å) | y0 (Å) | z0 (Å) | Fx (eV/Å) | Fy (eV/Å) | Fz (eV/Å) | work (eV) |
| --- | --- | --- | --- | --- | --- | --- | --- | --- | --- | --- |
| C1 | -1.12 | 3.16 | 2.32 | -1.16 | 3.16 | 2.30 | -0.14 | -0.49 | -3.12 | 0.03 |
| C2 | -1.07 | 1.77 | 1.74 | -1.03 | 1.82 | 1.75 | 0.47 | 2.22 | 0.93 | 0.07 |
| C3 | -0.89 | 0.67 | 1.29 | -0.91 | 0.71 | 1.29 | -0.88 | 0.09 | -0.20 | 0.01 |
| C4 | -0.84 | -0.66 | 0.76 | -0.75 | -0.63 | 0.73 | 6.02 | 1.70 | -0.95 | 0.31 |
| C5 | -0.03 | -0.71 | -0.58 | 0.00 | -0.64 | -0.59 | 2.23 | 3.64 | 2.23 | 0.15 |
| C6 | 1.09 | 0.21 | -0.78 | 1.05 | 0.25 | -0.82 | -0.52 | -0.61 | -3.01 | 0.06 |
| C7 | 1.76 | 0.26 | -2.07 | 1.74 | 0.21 | -2.03 | -6.67 | -6.37 | 3.15 | 0.29 |
| C8 | 1.41 | -0.74 | -3.03 | 1.39 | -0.72 | -3.00 | 0.73 | 2.42 | 1.98 | 0.05 |
| C9 | 0.39 | -1.56 | -2.77 | 0.34 | -1.60 | -2.78 | -2.49 | -3.22 | -0.67 | 0.13 |
| C10 | -0.30 | -1.57 | -1.55 | -0.35 | -1.56 | -1.57 | -2.74 | -2.36 | -0.83 | 0.06 |
| C11 | -0.06 | -1.51 | 1.74 | -0.07 | -1.54 | 1.75 | -0.22 | -1.23 | -1.43 | 0.01 |
| F12 | 1.18 | -1.12 | 2.07 | 1.16 | -1.12 | 2.05 | -0.66 | -0.11 | -0.49 | 0.01 |
| F13 | -0.76 | -1.62 | 2.82 | -0.77 | -1.60 | 2.88 | -0.69 | -0.08 | 2.24 | 0.07 |
| F14 | -0.02 | -2.75 | 1.20 | 0.03 | -2.78 | 1.27 | 0.74 | 0.12 | 0.32 | 0.03 |
| H15 | -2.13 | 3.53 | 2.17 | -2.19 | 3.51 | 2.22 | -0.26 | 0.06 | 0.33 | 0.02 |
| H16 | -0.87 | 3.16 | 3.33 | -0.88 | 3.18 | 3.35 | 0.41 | 0.05 | 1.53 | 0.01 |
| H17 | -0.49 | 3.88 | 1.73 | -0.53 | 3.87 | 1.77 | -0.32 | -0.98 | 0.69 | 0.03 |
| H18 | -1.72 | -1.10 | 0.62 | -1.74 | -1.07 | 0.58 | -3.70 | -1.68 | -0.36 | 0.02 |
| H19 | 1.32 | 0.98 | -0.10 | 1.31 | 0.97 | -0.06 | 0.06 | 0.31 | 0.80 | 0.01 |
| H20 | 2.46 | 0.87 | -2.23 | 2.55 | 0.90 | -2.20 | 5.29 | 4.70 | -1.11 | 0.29 |
| H21 | 1.92 | -0.80 | -3.93 | 1.93 | -0.74 | -3.94 | 0.85 | -0.02 | -1.67 | 0.01 |
| H22 | 0.02 | -2.33 | -3.50 | 0.06 | -2.32 | -3.54 | 0.78 | 1.00 | 0.63 | 0.01 |
| H23 | -1.21 | -2.25 | -1.32 | -1.17 | -2.25 | -1.40 | 1.70 | 0.84 | -0.99 | 0.07 |

Sum of the work: 1.76 eV. Energy above the relaxed shape: 1.72 eV